## Calculated conformers of COCCC(OC)(OC)P(C)C (isolated molecules, atoms numbered as in the SMILES, hydrogens last, from a machine-learned potential, ±0.4 kJ/mol)

| conformer | shape | energy above the lowest (kJ/mol) |
| --- | --- | --- |
| 1 | C1-O2-C3-C4 -178°; O2-C3-C4-C5 -179°; C3-C4-C5-O6 -66°; C4-C5-O6-C7 176°; C4-C5-O8-C9 55° | 0.00 |
| 2 | C1-O2-C3-C4 79°; O2-C3-C4-C5 177°; C3-C4-C5-O6 -65°; C4-C5-O6-C7 176°; C4-C5-O8-C9 55° | 5.63 |
| 3 | C1-O2-C3-C4 79°; O2-C3-C4-C5 -177°; C3-C4-C5-O6 67°; C4-C5-O6-C7 -175°; C4-C5-O8-C9 -55° | 5.75 |
| 4 | C1-O2-C3-C4 -176°; O2-C3-C4-C5 -173°; C3-C4-C5-O6 96°; C4-C5-O6-C7 -56°; C4-C5-O8-C9 178° | 6.87 |
| 5 | C1-O2-C3-C4 -179°; O2-C3-C4-C5 -171°; C3-C4-C5-O6 52°; C4-C5-O6-C7 56°; C4-C5-O8-C9 -174° | 7.13 |